# Bonds broken and formed, computed (gas phase, 298.15 K, bond dissociation enthalpies in kJ/mol, from a machine-learned potential, ±2 kJ/mol)

CC(C)COC(=O)C(N)C1CC1 + chlorine (ClCl) → NC(C(=O)OCCl)C1CC1 + CC(C)Cl; broken C-C in CC(C)COC(=O)C(N)C1CC1 371.3, Cl-Cl in chlorine (ClCl) 242.0; formed C-Cl in NC(C(=O)OCCl)C1CC1 343.7, C-Cl in CC(C)Cl 356.8; ΔH 613.3 - 700.5 = -87.2 kJ/mol